## Conformers, calculated (gas phase, atoms numbered as in the SMILES, hydrogens last, from a machine-learned potential, ±0.4 kJ/mol)

### O=CCC(=O)[C@@H](O)c1ccc(F)cc1

conformer	shape	ΔE (kJ/mol)
1	O1-C2-C3-C4 6°; C2-C3-C4-O5 121°; C3-C4-C6-O7 -172°; C4-C6-O7-H19 -11°; C4-C6-C8-C9 -77°; hydrogen bond O7-H···O5 1.99 Å	0.0
2	O1-C2-C3-C4 134°; C2-C3-C4-O5 48°; C3-C4-C6-O7 178°; C4-C6-O7-H19 -4°; C4-C6-C8-C9 102°; hydrogen bond O7-H···O5 1.99 Å	2.0
3	O1-C2-C3-C4 91°; C2-C3-C4-O5 100°; C3-C4-C6-O7 176°; C4-C6-O7-H19 -3°; C4-C6-C8-C9 97°; hydrogen bond O7-H···O5 1.99 Å	2.3
4	O1-C2-C3-C4 6°; C2-C3-C4-O5 -83°; C3-C4-C6-O7 -178°; C4-C6-O7-H19 -4°; C4-C6-C8-C9 -79°; hydrogen bond O7-H···O5 1.98 Å	4.5

### CC(=O)c1ccc(Cl)c2cc(O)cc(NN)c12

conformer	shape	ΔE (kJ/mol)
1	C1-C2-C4-C5 98°; C10-C11-O12-H24 0°; C13-C14-N15-N16 95°; C14-N15-N16-H27 93°; hydrogen bond N16-H···O3 2.11 Å	0.0
2	C1-C2-C4-C5 99°; C10-C11-O12-H24 -1°; C13-C14-N15-N16 4°; C14-N15-N16-H27 90°	2.2
3	C1-C2-C4-C5 46°; C10-C11-O12-H24 1°; C13-C14-N15-N16 9°; C14-N15-N16-H27 44°; hydrogen bond N15-H···O3 1.83 Å	2.8
4	C1-C2-C4-C5 98°; C10-C11-O12-H24 180°; C13-C14-N15-N16 95°; C14-N15-N16-H27 -24°; hydrogen bond N16-H···O3 2.12 Å	5.0
5	C1-C2-C4-C5 44°; C10-C11-O12-H24 -180°; C13-C14-N15-N16 9°; C14-N15-N16-H27 45°; hydrogen bond N15-H···O3 1.82 Å	7.9

### COc1ccc(NC(=S)NCCO)cc1

conformer	shape	ΔE (kJ/mol)
1	C1-O2-C3-C4 -180°; C5-C6-N7-C8 -61°; C6-N7-C8-S9 180°; N7-C8-N10-C11 -173°; C8-N10-C11-C12 85°	0.0
2	C1-O2-C3-C4 -180°; C5-C6-N7-C8 115°; C6-N7-C8-S9 -179°; N7-C8-N10-C11 -179°; C8-N10-C11-C12 84°	1.6
3	C1-O2-C3-C4 0°; C5-C6-N7-C8 75°; C6-N7-C8-S9 169°; N7-C8-N10-C11 179°; C8-N10-C11-C12 83°	2.2
4	C1-O2-C3-C4 0°; C5-C6-N7-C8 -112°; C6-N7-C8-S9 173°; N7-C8-N10-C11 -176°; C8-N10-C11-C12 81°	3.0
5	C1-O2-C3-C4 179°; C5-C6-N7-C8 115°; C6-N7-C8-S9 -180°; N7-C8-N10-C11 -178°; C8-N10-C11-C12 83°	4.8

### C=CCC[C@@H](C(=O)O)P(C)C

conformer	shape	ΔE (kJ/mol)
1	C1-C2-C3-C4 115°; C2-C3-C4-C5 176°; C3-C4-C5-C6 65°; C4-C5-C6-O7 40°; C5-C6-O8-H20 -178°	0.0
2	C1-C2-C3-C4 111°; C2-C3-C4-C5 58°; C3-C4-C5-C6 61°; C4-C5-C6-O7 41°; C5-C6-O8-H20 -178°	2.0
3	C1-C2-C3-C4 -120°; C2-C3-C4-C5 -177°; C3-C4-C5-C6 166°; C4-C5-C6-O7 38°; C5-C6-O8-H20 -178°	5.4
4	C1-C2-C3-C4 11°; C2-C3-C4-C5 70°; C3-C4-C5-C6 66°; C4-C5-C6-O7 -151°; C5-C6-O8-H20 178°	6.3
5	C1-C2-C3-C4 -114°; C2-C3-C4-C5 65°; C3-C4-C5-C6 61°; C4-C5-C6-O7 -136°; C5-C6-O8-H20 178°	6.4